Conformers (calculated, isolated molecules, atoms numbered as in the SMILES, hydrogens last, ±0.4 kJ/mol)

CC(=O)N[C@@H]1C[C@@H](O[C@H](C)S)C[C@@H]1N

conformer  shape                                                                                            energy above the lowest (kJ/mol)
1          C1-C2-N4-C5 180°; C2-N4-C5-C6 -83°; C6-C7-O8-C9 -175°; C7-O8-C9-C10 -168°; O8-C9-S11-H27 67°     0.00
2          C1-C2-N4-C5 172°; C2-N4-C5-C6 -152°; C6-C7-O8-C9 -167°; C7-O8-C9-C10 -166°; O8-C9-S11-H27 67°    1.97
3          C1-C2-N4-C5 -180°; C2-N4-C5-C6 -79°; C6-C7-O8-C9 -168°; C7-O8-C9-C10 -162°; O8-C9-S11-H27 -152°  10.00
4          C1-C2-N4-C5 -171°; C2-N4-C5-C6 -74°; C6-C7-O8-C9 -146°; C7-O8-C9-C10 -72°; O8-C9-S11-H27 -60°    11.24
5          C1-C2-N4-C5 177°; C2-N4-C5-C6 -153°; C6-C7-O8-C9 -98°; C7-O8-C9-C10 57°; O8-C9-S11-H27 -59°      13.09

CC(=O)N[C@@H]1C[C@@H](O[C@H](C)S)C[C@H]1N

conformer  shape                                                                                          energy above the lowest (kJ/mol)
1          C1-C2-N4-C5 178°; C2-N4-C5-C6 -178°; C6-C7-O8-C9 -172°; C7-O8-C9-C10 -167°; O8-C9-S11-H27 69°  0.00
2          C1-C2-N4-C5 176°; C2-N4-C5-C6 -177°; C6-C7-O8-C9 -174°; C7-O8-C9-C10 -169°; O8-C9-S11-H27 69°  0.12
3          C1-C2-N4-C5 180°; C2-N4-C5-C6 64°; C6-C7-O8-C9 -168°; C7-O8-C9-C10 -163°; O8-C9-S11-H27 67°    2.21
4          C1-C2-N4-C5 -170°; C2-N4-C5-C6 -68°; C6-C7-O8-C9 -103°; C7-O8-C9-C10 -174°; O8-C9-S11-H27 67°  6.00
5          C1-C2-N4-C5 173°; C2-N4-C5-C6 -101°; C6-C7-O8-C9 -177°; C7-O8-C9-C10 -169°; O8-C9-S11-H27 68°  7.41

CC(=O)N[C@@H]1C[C@@H](OC(F)(F)F)[C@@H]1NC(=O)c1ccccc1

conformer  shape                                                                                                                            energy above the lowest (kJ/mol)
1          C1-C2-N4-C5 171°; C2-N4-C5-C6 51°; C6-C7-O8-C9 -169°; C7-O8-C9-F10 -177°; C7-C13-N14-C15 -172°; hydrogen bond N14-H···O3 2.29 Å  0.00
2          C1-C2-N4-C5 174°; C2-N4-C5-C6 51°; C6-C7-O8-C9 -91°; C7-O8-C9-F10 175°; C7-C13-N14-C15 -174°; hydrogen bond N14-H···O3 2.24 Å    0.19
3          C1-C2-N4-C5 174°; C2-N4-C5-C6 50°; C6-C7-O8-C9 -168°; C7-O8-C9-F10 65°; C7-C13-N14-C15 -170°                                     0.22
4          C1-C2-N4-C5 176°; C2-N4-C5-C6 50°; C6-C7-O8-C9 -89°; C7-O8-C9-F10 175°; C7-C13-N14-C15 -172°                                     0.28
5          C1-C2-N4-C5 172°; C2-N4-C5-C6 51°; C6-C7-O8-C9 80°; C7-O8-C9-F10 -167°; C7-C13-N14-C15 -174°; hydrogen bond N14-H···O3 2.24 Å    11.65

CC(=O)N[C@@H]1C[C@@H](OC(F)(F)F)[C@H]1NC(=O)c1ccccc1

conformer  shape                                                                                                                             energy above the lowest (kJ/mol)
1          C1-C2-N4-C5 -175°; C2-N4-C5-C6 -64°; C6-C7-O8-C9 -97°; C7-O8-C9-F10 56°; C7-C13-N14-C15 177°; hydrogen bond N4-H···O16 2.23 Å     0.00
2          C1-C2-N4-C5 -176°; C2-N4-C5-C6 -62°; C6-C7-O8-C9 -96°; C7-O8-C9-F10 57°; C7-C13-N14-C15 177°; hydrogen bond N4-H···O16 2.23 Å     0.13
3          C1-C2-N4-C5 -172°; C2-N4-C5-C6 -64°; C6-C7-O8-C9 -153°; C7-O8-C9-F10 -179°; C7-C13-N14-C15 177°; hydrogen bond N4-H···O16 2.19 Å  1.54
4          C1-C2-N4-C5 178°; C2-N4-C5-C6 -177°; C6-C7-O8-C9 -156°; C7-O8-C9-F10 64°; C7-C13-N14-C15 -87°; hydrogen bond N14-H···O3 2.24 Å    6.72

CC(=O)N[C@@H]1C[C@H](OC(F)(F)F)[C@@H]1NC(=O)c1ccccc1

conformer  shape                                                                                                                            energy above the lowest (kJ/mol)
1          C1-C2-N4-C5 -177°; C2-N4-C5-C6 -60°; C6-C7-O8-C9 164°; C7-O8-C9-F10 176°; C7-C13-N14-C15 -176°; hydrogen bond N4-H···O16 2.05 Å  0.00
2          C1-C2-N4-C5 171°; C2-N4-C5-C6 44°; C6-C7-O8-C9 163°; C7-O8-C9-F10 53°; C7-C13-N14-C15 177°; hydrogen bond N14-H···O3 2.21 Å      6.25
3          C1-C2-N4-C5 -179°; C2-N4-C5-C6 171°; C6-C7-O8-C9 99°; C7-O8-C9-F10 -176°; C7-C13-N14-C15 59°; hydrogen bond N14-H···O3 2.03 Å    7.60
4          C1-C2-N4-C5 180°; C2-N4-C5-C6 171°; C6-C7-O8-C9 157°; C7-O8-C9-F10 61°; C7-C13-N14-C15 81°; hydrogen bond N14-H···O3 2.01 Å      11.28

CC(=O)N[C@@H]1C[C@@H](OC(F)(F)F)C[C@@H]1F

conformer  shape                                                                       energy above the lowest (kJ/mol)
1          C1-C2-N4-C5 -180°; C2-N4-C5-C6 -102°; C6-C7-O8-C9 -99°; C7-O8-C9-F10 56°    0.00
2          C1-C2-N4-C5 -174°; C2-N4-C5-C6 -145°; C6-C7-O8-C9 -96°; C7-O8-C9-F10 57°    0.62
3          C1-C2-N4-C5 -170°; C2-N4-C5-C6 -154°; C6-C7-O8-C9 -153°; C7-O8-C9-F10 65°   1.06
4          C1-C2-N4-C5 -169°; C2-N4-C5-C6 -75°; C6-C7-O8-C9 -154°; C7-O8-C9-F10 -176°  7.70